Computed geometry (isolated molecules, Å, at the energy minimum):

CSc1cnc(CNc2[nH]c3cnc(Cl)nc3c2C(C)C)o1, C14H16ClN5OS

Rotational constants (GHz): 0.371, 0.124, 0.118

38
C14H16ClN5OS
C 0.323 0.102 3.611
C -1.126 2.679 -0.786
H 3.145 2.181 -2.157
H 1.197 4.546 0.221
C 0.819 -2.774 -1.054
C 0.056 -1.366 1.733
C -1.182 -0.123 0.367
C -0.206 -0.130 2.364
H 0.172 1.024 4.158
C -2.308 1.770 -0.718
H 1.436 -3.110 -0.221
C -0.594 -2.461 -0.560
N -1.010 0.616 1.521
H -2.878 2.039 0.170
H -1.189 -2.125 -1.416
H 3.345 2.559 -3.881
H 0.797 -3.563 -1.806
H -0.698 -4.073 0.870
N -1.962 0.363 -0.663
C 1.233 -1.975 3.528
Cl 2.187 -3.177 4.338
N 0.786 -2.321 2.332
N -0.600 3.340 0.197
C 0.534 3.924 -0.351
H -1.020 1.627 1.529
H 1.935 1.626 -3.348
C -0.573 -1.358 0.455
H -2.946 1.923 -1.585
O -0.451 2.770 -1.947
S 1.744 3.994 -2.913
C -1.258 -3.716 0.007
H -1.758 -0.060 -1.552
H -2.280 -3.509 0.322
C 0.634 3.578 -1.657
H 1.288 -1.892 -1.490
N 1.065 -0.844 4.206
H -1.281 -4.509 -0.741
C 2.624 2.421 -3.079

CSc1cnc(NC(=O)c2nnncc2CN)[nH]1, C9H11N7OS

Rotational constants (GHz): 0.871, 0.173, 0.149

29
C9H11N7OS
H -0.115 4.627 2.725
C 0.107 2.782 1.636
C 0.533 -3.316 -1.267
N -0.917 0.998 2.847
N -0.481 -3.188 0.753
N -1.004 3.099 3.748
H 1.137 4.414 0.780
N 0.074 3.509 -0.757
H 0.248 -3.774 -4.903
H -0.294 -5.075 -0.248
N -0.269 -0.860 1.136
N -1.293 1.811 3.810
H -0.316 -2.396 -3.942
H -0.814 3.968 -0.601
C -0.099 -4.018 -0.273
O 0.669 0.651 -0.284
H -0.747 -0.967 2.021
H -0.986 -4.023 -3.650
C -0.098 -3.460 -3.920
C -0.077 -2.000 0.373
H 0.937 -1.186 -1.266
H 1.744 2.846 0.265
C 0.103 0.383 0.770
C -0.243 1.443 1.780
S 1.249 -3.822 -2.765
C -0.323 3.565 2.701
H -0.103 2.581 -1.118
C 0.839 3.410 0.475
N 0.540 -2.001 -0.826

CSc1cnc(OC(=O)[C@@H]2CCCNC2)nn1, C10H14N4O2S

Rotational constants (GHz): 1.610, 0.152, 0.146

31
C10H14N4O2S
O 0.780 -0.665 -0.282
N -0.262 -2.209 1.009
N -0.257 -3.060 2.047
H -0.031 4.768 -2.084
N 1.947 -1.480 1.524
C 0.813 -1.483 0.814
H -0.554 3.110 -0.341
C 0.120 3.710 -2.300
C 0.299 2.933 -1.000
C 0.818 -3.111 2.816
S 0.866 -4.189 4.187
H -1.583 1.391 -3.944
H -0.820 -5.641 4.896
H 2.833 -2.353 3.162
C -0.816 0.980 -2.111
H -1.535 -4.187 4.151
H -0.726 -0.078 -2.350
H -0.865 -5.469 3.122
H -1.986 3.347 -2.513
C -0.761 -4.943 4.065
H 1.287 1.213 -1.865
N -0.852 1.748 -3.345
O 0.234 1.031 1.099
H 1.018 3.620 -2.914
C 0.455 0.644 -0.012
H -1.157 3.684 -4.040
C 1.945 -2.305 2.543
C 0.390 1.439 -1.284
H -1.723 1.119 -1.503
C -1.063 3.168 -3.086
H 1.186 3.268 -0.462

CSc1cnc(OC(F)(F)F)cn1, C6H5F3N2OS

Rotational constants (GHz): 2.493, 0.302, 0.283

18
C6H5F3N2OS
H -1.741 -1.672 0.754
S -2.895 0.934 0.529
C -0.975 -0.981 0.428
C 2.788 -2.335 -0.228
N -0.316 1.227 -0.165
F 4.073 -2.427 -0.524
C -2.720 2.681 0.151
H 1.682 1.404 -0.693
C -1.260 0.374 0.234
N 0.241 -1.477 0.224
C 1.157 -0.619 -0.170
O 2.449 -1.030 -0.409
H -2.415 2.820 -0.882
H -3.705 3.111 0.311
F 2.618 -2.735 1.023
F 2.116 -3.149 -1.028
H -1.997 3.145 0.814
C 0.901 0.730 -0.369

CSc1cnc(OC(F)(F)F)n1/C=N/O, C6H6F3N3O2S

Rotational constants (GHz): 0.926, 0.313, 0.252

21
C6H6F3N3O2S
N 0.077 -0.212 -2.293
F -2.855 0.670 2.721
H 3.038 -2.736 -1.514
C -0.618 0.754 1.051
C -0.375 0.523 -1.359
H -1.125 1.287 -1.513
O -0.510 0.173 -3.502
H -0.097 -0.421 -4.133
H 1.912 -0.310 2.546
N 0.083 0.366 -0.051
H 1.325 -2.276 -1.644
O -1.847 1.291 0.831
S 2.666 -0.661 -0.468
F -1.975 2.627 2.613
N -0.026 0.544 2.178
H 1.971 -2.938 -0.110
C 2.183 -2.325 -0.981
C 1.290 -0.167 0.458
C -2.581 1.681 1.920
C 1.177 -0.033 1.811
F -3.711 2.164 1.439

CSc1cnc(S(=O)(=O)NC(C)(C)C)c(N(N)C=O)n1, C10H17N5O3S2

Rotational constants (GHz): 0.386, 0.223, 0.172

37
C10H17N5O3S2
N -1.060 -2.142 1.117
H -3.198 1.788 4.889
C -1.304 -0.816 0.774
C -1.043 -0.292 -0.496
H -0.442 -3.482 -0.189
O -0.987 -1.512 -2.787
C -2.150 1.201 1.424
H 1.359 2.711 -2.327
C -2.789 1.195 4.075
H 2.817 1.403 0.047
C 3.204 -0.200 -2.114
H -1.797 -3.877 0.643
C 2.199 2.045 -2.532
N 0.796 0.116 -2.421
H 3.303 -0.351 -3.188
H -1.781 0.874 4.321
C -0.801 -2.527 2.414
C 1.895 0.948 -0.316
H 3.110 2.529 -2.184
H -3.418 0.331 3.887
C -2.028 1.675 0.107
O 0.830 -1.979 -1.142
C 2.019 0.711 -1.819
N -1.819 -0.043 1.736
N -1.450 0.937 -0.821
H -2.375 2.661 -0.171
O -0.763 -3.687 2.752
H 0.200 0.765 -2.916
H -0.637 -1.681 3.086
H 1.070 1.624 -0.090
H 1.751 0.011 0.220
H 2.278 1.898 -3.609
H 3.072 -1.169 -1.639
H 4.120 0.256 -1.738
N -1.330 -3.125 0.146
S -0.079 -1.080 -1.783
S -2.773 2.282 2.645